## Vibrations (calculated, gas phase, harmonic)

### CCc1c(C(=O)c2cc(C(C)(C)C)[nH]n2)ccc(C)c1/C(Br)=C\S, C19H23BrN2OS

Harmonic vibrations (cm^-1): 15, 17, 31, 41, 54, 62, 98, 106, 110, 119, 128, 139, 156, 163, 192, 201, 208, 223, 233, 239, 245, 277, 287, 293, 295, 308, 330, 335, 342, 347, 365, 404, 433, 443, 474, 477, 522, 538, 565, 577, 597, 612, 632, 667, 681, 724, 751, 768, 786, 797, 803, 836, 844, 845, 850, 874, 903, 948, 958, 966, 967, 974, 996, 1003, 1021, 1029, 1050, 1055, 1064, 1071, 1094, 1111, 1144, 1186, 1203, 1215, 1234, 1249, 1253, 1269, 1282, 1290, 1320, 1328, 1335, 1359, 1404, 1405, 1406, 1420, 1429, 1436, 1446, 1463, 1485, 1487, 1489, 1492, 1494, 1499, 1501, 1507, 1510, 1513, 1514, 1520, 1524, 1607, 1612, 1634, 1651, 1711, 2684, 3029, 3031, 3034, 3037, 3044, 3062, 3099, 3102, 3107, 3108, 3115, 3116, 3120, 3120, 3121, 3128, 3141, 3181, 3197, 3210, 3284, 3666
Zero-point energy: 239.1 kcal/mol
Entropy at 298.15 K (vibrations below 60 cm^-1 counted as 60): 714.1 J/(mol K)
Rotational constants (GHz): 0.385, 0.075, 0.074

### CCc1cc(Cl)cc(C(C)(C)C)c1, C12H17Cl

Harmonic vibrations (cm^-1): 24, 38, 88, 143, 160, 193, 196, 231, 252, 272, 298, 300, 325, 336, 354, 391, 392, 430, 500, 522, 544, 582, 644, 719, 785, 797, 864, 883, 898, 912, 913, 947, 956, 963, 1008, 1015, 1050, 1054, 1082, 1093, 1141, 1156, 1236, 1243, 1246, 1271, 1307, 1315, 1335, 1361, 1400, 1401, 1412, 1430, 1462, 1483, 1488, 1490, 1496, 1497, 1503, 1511, 1514, 1515, 1527, 1623, 1648, 3029, 3030, 3034, 3038, 3045, 3086, 3105, 3106, 3110, 3112, 3116, 3118, 3119, 3119, 3168, 3195, 3226
Zero-point energy: 162.9 kcal/mol
Entropy at 298.15 K (vibrations below 60 cm^-1 counted as 60): 486.1 J/(mol K)
Rotational constants (GHz): 0.724, 0.539, 0.341

### COC(=O)c1cc(Cl)oc1[N+](=O)[O-], C6H4ClNO5

Harmonic vibrations (cm^-1): 21, 59, 80, 108, 144, 159, 163, 206, 238, 317, 335, 350, 406, 421, 566, 617, 642, 655, 757, 784, 808, 841, 854, 966, 994, 1103, 1127, 1185, 1206, 1228, 1263, 1309, 1390, 1423, 1481, 1497, 1506, 1540, 1600, 1652, 1790, 3072, 3157, 3192, 3286
Zero-point energy: 66.5 kcal/mol
Entropy at 298.15 K (vibrations below 60 cm^-1 counted as 60): 461.9 J/(mol K)
Rotational constants (GHz): 1.097, 0.481, 0.349

### N[C@@H]1CCC[C@@H](NC[C@@]23CCN[C@@H]2COCC3)C1, C14H27N3O

Harmonic vibrations (cm^-1): 15, 34, 59, 72, 114, 146, 159, 179, 204, 218, 223, 256, 271, 293, 328, 359, 365, 381, 426, 431, 460, 471, 496, 507, 528, 605, 625, 668, 692, 755, 790, 798, 822, 832, 860, 862, 868, 876, 909, 913, 924, 938, 974, 980, 984, 994, 1025, 1026, 1038, 1056, 1064, 1074, 1079, 1097, 1116, 1126, 1131, 1152, 1158, 1166, 1176, 1182, 1203, 1208, 1239, 1247, 1256, 1267, 1275, 1286, 1289, 1297, 1318, 1320, 1330, 1340, 1346, 1353, 1362, 1370, 1375, 1380, 1389, 1391, 1399, 1404, 1419, 1421, 1429, 1470, 1480, 1484, 1485, 1493, 1497, 1501, 1508, 1510, 1513, 1520, 1529, 1660, 2908, 2920, 2973, 3005, 3009, 3020, 3022, 3026, 3031, 3032, 3038, 3044, 3050, 3055, 3077, 3081, 3082, 3088, 3090, 3095, 3102, 3114, 3118, 3470, 3493, 3496, 3580
Zero-point energy: 260.0 kcal/mol
Entropy at 298.15 K (vibrations below 60 cm^-1 counted as 60): 547.1 J/(mol K)
Rotational constants (GHz): 0.854, 0.201, 0.179

### N[C@@H]1CCC[C@@H](NC[C@@]23CCN[C@H]2COCC3)C1, C14H27N3O

Harmonic vibrations (cm^-1): 22, 36, 64, 81, 137, 153, 178, 191, 216, 242, 264, 279, 297, 305, 341, 347, 370, 383, 412, 421, 457, 469, 496, 508, 532, 565, 635, 641, 696, 769, 792, 809, 833, 844, 862, 870, 883, 892, 904, 919, 922, 940, 967, 983, 989, 997, 1028, 1036, 1048, 1051, 1062, 1071, 1091, 1108, 1122, 1127, 1137, 1145, 1159, 1171, 1182, 1193, 1200, 1217, 1221, 1236, 1246, 1261, 1270, 1281, 1298, 1305, 1310, 1326, 1342, 1345, 1352, 1357, 1366, 1367, 1373, 1382, 1385, 1393, 1402, 1407, 1416, 1425, 1435, 1446, 1479, 1483, 1487, 1488, 1491, 1503, 1504, 1516, 1522, 1529, 1537, 1656, 2913, 2922, 2958, 2996, 3012, 3013, 3016, 3024, 3025, 3029, 3032, 3035, 3044, 3053, 3060, 3074, 3078, 3080, 3084, 3094, 3098, 3106, 3117, 3469, 3478, 3537, 3566
Zero-point energy: 260.3 kcal/mol
Entropy at 298.15 K (vibrations below 60 cm^-1 counted as 60): 537.2 J/(mol K)
Rotational constants (GHz): 0.805, 0.234, 0.220

### N[C@@H]1CCC[C@@H](NC[C@]23CCN[C@@H]2COCC3)C1, C14H27N3O

Harmonic vibrations (cm^-1): 13, 32, 54, 93, 117, 139, 165, 194, 212, 241, 256, 268, 287, 321, 340, 360, 370, 380, 387, 452, 453, 478, 499, 507, 521, 553, 622, 639, 691, 767, 785, 800, 813, 840, 847, 869, 872, 880, 902, 905, 920, 935, 956, 980, 989, 995, 1020, 1026, 1049, 1056, 1061, 1069, 1088, 1096, 1122, 1125, 1135, 1141, 1161, 1165, 1180, 1182, 1192, 1213, 1223, 1226, 1242, 1257, 1279, 1282, 1290, 1298, 1311, 1329, 1342, 1346, 1352, 1355, 1366, 1371, 1375, 1384, 1392, 1393, 1401, 1404, 1416, 1429, 1431, 1445, 1476, 1486, 1486, 1490, 1498, 1502, 1504, 1514, 1519, 1527, 1538, 1657, 2930, 2936, 2985, 2997, 3002, 3014, 3027, 3031, 3035, 3035, 3038, 3042, 3049, 3060, 3070, 3072, 3076, 3080, 3087, 3100, 3107, 3110, 3124, 3479, 3506, 3548, 3566
Zero-point energy: 260.2 kcal/mol
Entropy at 298.15 K (vibrations below 60 cm^-1 counted as 60): 540.7 J/(mol K)
Rotational constants (GHz): 0.787, 0.229, 0.201